**Conformers of C[C@]1(Br)CCC[C@](C(F)F)(S(N)(=O)=O)CC1, calculated (gas phase, atoms numbered as in the SMILES, hydrogens last, from a machine-learned potential, ±0.4 kJ/mol)**

conformer: shape | relative energy (kJ/mol)
1: C6-C7-C8-F9 -173°; C6-C7-S11-N12 -174°; C7-S11-N12-H27 73° | 0.00
2: C6-C7-C8-F9 62°; C6-C7-S11-N12 49°; C7-S11-N12-H27 -134° | 2.51
3: C6-C7-C8-F9 -55°; C6-C7-S11-N12 55°; C7-S11-N12-H27 59° | 6.47
4: C6-C7-C8-F9 -58°; C6-C7-S11-N12 47°; C7-S11-N12-H27 -134° | 10.36
5: C6-C7-C8-F9 67°; C6-C7-S11-N12 -176°; C7-S11-N12-H27 -59° | 11.57